Computed positions (Å), relaxed molecules. Atoms in the order of the SMILES, hydrogens last

atom x y z
C1 -2.429 -0.666 -0.454
O2 -1.168 -0.845 0.163
C3 -0.118 -0.835 -0.803
C4 1.193 -0.996 -0.097
C5 1.927 -0.006 0.418
C6 1.621 1.466 0.426
O7 0.251 1.802 0.334
O8 -0.359 1.386 1.581
H9 -3.178 -0.678 0.332
H10 -2.631 -1.476 -1.159
H11 -2.470 0.289 -0.983
H12 -0.157 0.100 -1.364
H13 -0.273 -1.666 -1.498
H14 1.555 -2.008 0.022
H15 2.857 -0.273 0.906
H16 2.043 1.919 1.324
H17 2.068 1.956 -0.443
H18 -0.733 0.530 1.295

SMILES: COC/C=C\COO


atom x y z
N1 -3.494 6.554 0.433
C2 -2.780 5.741 0.017
C3 -1.897 4.753 -0.509
C4 -1.758 3.543 0.067
C5 -0.879 2.520 -0.440
C6 -0.747 1.315 0.152
C7 0.121 0.267 -0.331
C8 0.239 -0.928 0.270
C9 1.115 -2.029 -0.191
C10 2.105 -2.668 0.820
C11 1.819 -4.038 0.168
C12 0.502 -3.444 -0.372
H13 -1.343 5.019 -1.397
H14 -2.331 3.315 0.958
H15 -0.308 2.744 -1.334
H16 -1.323 1.106 1.048
H17 0.698 0.472 -1.226
H18 -0.346 -1.120 1.167
H19 1.649 -1.737 -1.097
H20 1.698 -2.621 1.830
H21 3.126 -2.295 0.828
H22 1.760 -4.909 0.816
H23 2.519 -4.241 -0.640
H24 0.171 -3.725 -1.369
H25 -0.315 -3.595 0.333

SMILES: N#C/C=C/C=C/C=C/C1CCC1


atom x y z
C1 2.086 2.598 -0.219
N2 1.027 1.912 0.500
C3 0.927 2.405 1.862
C4 1.235 0.479 0.503
N5 1.056 -0.088 -0.808
C6 2.058 -0.745 -1.442
O7 1.959 -1.320 -2.508
C8 -0.273 -0.027 -1.405
C9 -1.240 -0.945 -0.706
C10 -1.149 -2.325 -0.893
C11 -2.020 -3.182 -0.233
C12 -2.990 -2.668 0.624
C13 -3.085 -1.295 0.817
C14 -2.211 -0.438 0.154
H15 1.871 3.664 -0.251
H16 3.069 2.455 0.258
H17 2.141 2.228 -1.241
H18 1.852 2.244 2.437
H19 0.110 1.902 2.376
H20 0.720 3.473 1.845
H21 0.510 0.039 1.191
H22 2.243 0.205 0.850
H23 3.004 -0.701 -0.882
H24 -0.153 -0.313 -2.447
H25 -0.620 1.004 -1.348
H26 -0.391 -2.718 -1.560
H27 -1.948 -4.249 -0.389
H28 -3.671 -3.335 1.134
H29 -3.837 -0.891 1.480
H30 -2.282 0.632 0.300

SMILES: CN(C)CN(C=O)Cc1ccccc1


atom x y z
C1 -2.394 1.414 -1.353
S2 -1.779 -0.240 -1.038
O3 -2.871 -1.005 -0.397
C4 -0.631 0.252 0.323
C5 -0.214 -1.001 1.085
C6 0.994 -1.538 0.301
C7 1.734 -0.297 -0.192
N8 2.697 0.165 0.855
O9 2.217 0.746 1.821
O10 3.875 -0.100 0.699
C11 0.636 0.774 -0.323
O12 0.775 1.817 -0.904
H13 -3.065 1.347 -2.204
H14 -2.934 1.740 -0.466
H15 -1.553 2.070 -1.571
H16 -1.138 1.010 0.918
H17 0.079 -0.723 2.095
H18 -1.029 -1.720 1.144
H19 1.633 -2.195 0.886
H20 0.658 -2.092 -0.576
H21 2.310 -0.421 -1.102

SMILES: C[S@](=O)[C@H]1CC[C@H]([N+](=O)[O-])C1=O


atom x y z
C1 2.910 -0.383 -1.571
S2 1.466 0.495 -0.948
C3 1.257 -0.444 0.593
O4 0.968 -1.801 0.370
C5 0.197 0.246 1.454
C6 -1.100 0.427 0.755
C7 -1.817 1.515 0.383
C8 -2.976 1.025 -0.304
C9 -2.873 -0.323 -0.301
O10 -1.736 -0.714 0.344
H11 3.125 0.013 -2.561
H12 3.772 -0.217 -0.928
H13 2.696 -1.445 -1.643
H14 2.212 -0.434 1.119
H15 0.083 -1.848 -0.007
H16 0.063 -0.362 2.351
H17 0.560 1.227 1.756
H18 -1.548 2.539 0.567
H19 -3.772 1.600 -0.740
H20 -3.489 -1.114 -0.685

SMILES: CS[C@H](O)Cc1ccco1


atom x y z
C1 1.489 -2.013 1.603
C2 1.242 -0.538 1.590
O3 1.885 0.291 2.162
O4 0.127 -0.233 0.844
B5 -0.028 1.000 0.250
C6 -1.370 1.277 -0.467
Si7 -1.280 0.738 -2.262
H8 2.345 -2.238 2.229
H9 1.661 -2.359 0.586
H10 0.602 -2.523 1.975
H11 0.892 1.754 0.240
H12 -1.600 2.343 -0.481
H13 -2.201 0.731 -0.016
H14 -1.016 -0.712 -2.344
H15 -2.554 1.029 -2.947
H16 -0.193 1.453 -2.961

SMILES: CC(=O)OBC[SiH3]


atom x y z
N1 3.070 -3.759 -0.878
N2 2.339 -2.906 -0.807
C3 1.428 -1.960 -0.787
C4 0.236 -2.222 -1.571
O5 0.078 -3.257 -2.197
C6 -0.819 -1.120 -1.607
C7 -0.689 -0.043 -0.571
C8 0.000 1.139 -0.837
C9 0.162 2.117 0.135
C10 -0.369 1.938 1.414
N11 -0.271 2.944 2.374
C12 -1.064 0.757 1.688
C13 -1.217 -0.214 0.709
H14 1.636 -1.092 -0.189
H15 -0.768 -0.693 -2.611
H16 -1.779 -1.629 -1.533
H17 0.417 1.301 -1.823
H18 0.690 3.032 -0.099
H19 -0.342 2.622 3.324
H20 0.515 3.561 2.253
H21 -1.494 0.607 2.670
H22 -1.758 -1.121 0.946

SMILES: [N-]=[N+]=CC(=O)Cc1ccc(N)cc1


atom x y z
C1 -0.032 -1.876 2.879
C2 -0.078 -0.594 3.223
C3 0.094 0.535 2.262
O4 0.528 0.067 1.007
C5 -0.191 0.462 -0.085
O6 -1.214 1.083 -0.015
C7 0.486 0.024 -1.351
C8 -0.500 -0.309 -2.465
C9 -1.335 -1.530 -2.096
C10 0.251 -0.540 -3.769
O11 1.110 1.378 2.805
C12 1.058 2.674 2.448
F13 2.068 3.295 3.027
F14 1.155 2.851 1.128
F15 -0.077 3.261 2.834
H16 -0.183 -2.649 3.618
H17 0.162 -2.180 1.861
H18 -0.267 -0.289 4.243
H19 -0.825 1.104 2.134
H20 1.138 -0.823 -1.134
H21 1.132 0.855 -1.647
H22 -1.168 0.545 -2.583
H23 -0.694 -2.404 -1.963
H24 -2.052 -1.759 -2.883
H25 -1.893 -1.369 -1.174
H26 0.813 0.346 -4.066
H27 0.955 -1.368 -3.666
H28 -0.440 -0.788 -4.573

SMILES: C=C[C@H](OC(=O)CC(C)C)OC(F)(F)F